## Electron affinities of radicals (computed, gas phase, 298.15 K, ±1.9 kJ/mol)

radical,anion,electron affinity (kJ/mol)
C#CCC[CH]S(C)=O,C#CCC[CH-]S(C)=O,167
C#CCCCS([CH2])=O,C#CCCCS([CH2-])=O,181
[C]#CCCCc1ccc(C)cc1,[C-]#CCCCc1ccc(C)cc1,292
[C]#CCCF,[C-]#CCCF,302
[C]#CCCCS(C)=O,[C-]#CCCCS(C)=O,318